**Calculated enthalpies of isomers of C7H12FPS (isolated molecules, 298.15 K, ±0.2 kcal/mol)**

{"isomer": "C=C[C@@H](F)S/C=C/P(C)C", "delta_h_relative_to_the_lowest_isomer_listed_kcal_per_mol": 0.0}
{"isomer": "C=C[C@@H](F)S/C=C\\P(C)C", "delta_h_relative_to_the_lowest_isomer_listed_kcal_per_mol": 0.6}